Relaxed molecules: calculated positions (Å); atoms in the order of the SMILES, hydrogens last

O=C/C=C/OC(F)(F)F

Angles: O1–C2–C3 124°, C2–C3–C4 119°, C3–C4–O5 121°, C4–O5–C6 116°, O5–C6–F7 112°, O5–C6–F8 112°, O5–C6–F9 108°, F7–C6–F8 107°, F7–C6–F9 109°, F8–C6–F9 109°

atom,x (Å),y (Å),z (Å)
O1,1.940,-2.999,0.561
C2,1.464,-1.895,0.699
C3,0.522,-1.291,-0.244
C4,0.053,-0.072,0.017
O5,-0.832,0.530,-0.837
C6,-1.250,1.770,-0.475
F7,-1.866,1.758,0.705
F8,-0.235,2.625,-0.380
F9,-2.085,2.193,-1.394
H10,1.725,-1.270,1.572
H11,0.227,-1.845,-1.123
H12,0.337,0.496,0.893

O=C(O)c1cccc(/C=C/[N+](=O)[O-])c1

Angles: O1–C2–O3 123°, O1–C2–C4 124°, O3–C2–C4 113°, C2–C4–C5 122°, C2–C4–C14 117°, C5–C4–C14 121°, C4–C5–C6 119°, C5–C6–C7 120°, C6–C7–C8 121°, C7–C8–C9 118°, C7–C8–C14 119°, C9–C8–C14 123°, C8–C9–C10 126°, C9–C10–N11 120°, C10–N11–O12 116°, C10–N11–O13 119°, O12–N11–O13 125°, C4–C14–C8 120°

atom,x (Å),y (Å),z (Å)
O1,2.627,1.074,1.923
C2,2.020,0.076,2.218
O3,2.331,-0.673,3.293
C4,0.864,-0.462,1.455
C5,0.190,-1.618,1.853
C6,-0.883,-2.074,1.101
C7,-1.276,-1.384,-0.040
C8,-0.606,-0.226,-0.447
C9,-1.066,0.457,-1.655
C10,-0.517,1.549,-2.185
N11,-1.080,2.130,-3.391
O12,-0.524,3.143,-3.800
O13,-2.045,1.599,-3.919
C14,0.470,0.229,0.316
H15,3.086,-0.239,3.711
H16,0.506,-2.143,2.740
H17,-1.414,-2.964,1.401
H18,-2.113,-1.742,-0.626
H19,-1.925,0.043,-2.167
H20,0.334,2.103,-1.829
H21,1.020,1.120,0.049

CC(=O)N[C@@H]1C=C(c2ccco2)C1

Angles: C1–C2–O3 122°, C1–C2–N4 116°, O3–C2–N4 122°, C2–N4–C5 122°, N4–C5–C6 116°, N4–C5–C13 118°, C6–C5–C13 86°, C5–C6–C7 94°, C6–C7–C8 135°, C6–C7–C13 95°, C8–C7–C13 130°, C7–C8–C9 132°, C7–C8–O12 118°, C9–C8–O12 110°, C8–C9–C10 106°, C9–C10–C11 106°, C10–C11–O12 111°, C8–O12–C11 107°, C5–C13–C7 85°

atom,x (Å),y (Å),z (Å)
C1,-0.440,4.011,-2.076
C2,0.430,2.796,-1.866
O3,1.623,2.804,-2.112
N4,-0.209,1.685,-1.409
C5,0.498,0.460,-1.140
C6,-0.364,-0.767,-0.962
C7,0.083,-1.010,0.286
C8,-0.125,-2.046,1.255
C9,0.381,-2.241,2.506
C10,-0.194,-3.456,2.988
C11,-1.003,-3.904,1.997
O12,-0.978,-3.062,0.932
C13,0.984,0.207,0.329
H14,0.001,4.849,-1.542
H15,-1.465,3.867,-1.746
H16,-0.438,4.255,-3.137
H17,-1.171,1.752,-1.128
H18,1.302,0.374,-1.869
H19,-1.048,-1.281,-1.621
H20,1.075,-1.592,3.011
H21,-0.030,-3.930,3.939
H22,-1.639,-4.765,1.899
H23,0.678,0.989,1.023
H24,2.049,0.009,0.441

COCC(=O)C[C@@H](O)OC(C)=O

Angles: C1–O2–C3 112°, O2–C3–C4 111°, C3–C4–O5 119°, C3–C4–C6 118°, O5–C4–C6 123°, C4–C6–C7 113°, C6–C7–O8 109°, C6–C7–O9 106°, O8–C7–O9 111°, C7–O9–C10 114°, O9–C10–C11 112°, O9–C10–O12 123°, C11–C10–O12 125°

atom,x (Å),y (Å),z (Å)
C1,0.719,1.358,3.981
O2,0.818,0.816,2.681
C3,0.365,1.721,1.711
C4,0.472,1.120,0.323
O5,0.250,1.816,-0.641
C6,0.862,-0.332,0.220
C7,0.745,-0.865,-1.181
O8,1.327,-2.120,-1.230
O9,-0.670,-0.937,-1.463
C10,-0.961,-1.272,-2.729
C11,-2.435,-1.237,-2.984
O12,-0.119,-1.572,-3.543
H13,-0.317,1.604,4.224
H14,1.328,2.261,4.076
H15,1.082,0.604,4.673
H16,-0.686,1.988,1.875
H17,0.948,2.648,1.720
H18,0.257,-0.928,0.903
H19,1.893,-0.436,0.563
H20,1.175,-0.189,-1.917
H21,1.330,-2.376,-2.159
H22,-2.633,-1.542,-4.006
H23,-2.941,-1.901,-2.288
H24,-2.807,-0.228,-2.814

CCC(=N)OCCC(C)=O

Angles: C1–C2–C3 112°, C2–C3–N4 128°, C2–C3–O5 110°, N4–C3–O5 121°, C3–O5–C6 117°, O5–C6–C7 111°, C6–C7–C8 112°, C7–C8–C9 116°, C7–C8–O10 122°, C9–C8–O10 122°

atom,x (Å),y (Å),z (Å)
C1,2.017,-3.164,-0.444
C2,1.582,-2.018,-1.354
C3,1.171,-0.805,-0.568
N4,1.746,0.327,-0.510
O5,0.055,-1.061,0.141
C6,-0.413,-0.019,1.007
C7,-1.162,1.042,0.230
C8,-1.831,2.046,1.137
C9,-2.474,3.230,0.465
O10,-1.842,1.909,2.342
H11,2.861,-2.866,0.176
H12,2.316,-4.027,-1.036
H13,1.201,-3.461,0.210
H14,0.732,-2.333,-1.961
H15,2.388,-1.736,-2.029
H16,2.572,0.320,-1.097
H17,-1.071,-0.514,1.714
H18,0.428,0.415,1.540
H19,-1.934,0.579,-0.391
H20,-0.485,1.565,-0.446
H21,-3.058,3.793,1.187
H22,-3.104,2.907,-0.363
H23,-1.696,3.870,0.049

CO[C@@H]1CC[C@H]([C@H]2CO2)C1=O

Angles: C1–O2–C3 113°, O2–C3–C4 107°, O2–C3–C10 109°, C4–C3–C10 102°, C3–C4–C5 103°, C4–C5–C6 105°, C5–C6–C7 113°, C5–C6–C10 104°, C7–C6–C10 114°, C6–C7–C8 124°, C6–C7–O9 116°, C8–C7–O9 60°, C7–C8–O9 59°, C7–O9–C8 61°, C3–C10–C6 109°, C3–C10–O11 126°, C6–C10–O11 126°

atom,x (Å),y (Å),z (Å)
C1,1.599,-0.571,2.038
O2,1.764,-0.213,0.676
C3,1.116,-1.095,-0.219
C4,1.328,-0.547,-1.615
C5,0.363,0.645,-1.680
C6,-0.901,0.158,-0.954
C7,-1.622,1.252,-0.214
C8,-2.412,1.037,0.995
O9,-1.091,1.597,1.066
C10,-0.400,-0.968,-0.045
O11,-1.087,-1.667,0.661
H12,0.564,-0.454,2.360
H13,1.913,-1.604,2.206
H14,2.231,0.102,2.609
H15,1.445,-2.126,-0.061
H16,2.366,-0.271,-1.781
H17,1.047,-1.307,-2.347
H18,0.158,0.966,-2.699
H19,0.791,1.484,-1.133
H20,-1.597,-0.304,-1.661
H21,-1.868,2.115,-0.826
H22,-2.501,0.037,1.394
H23,-3.207,1.733,1.229